Bonds broken and formed (computed, isolated molecules, 298.15 K, bond dissociation enthalpies in kcal/mol, ±0.6 kcal/mol)

CSc1cc2ccc(C3CC3)cc2o1 + CCl → C + ClCSc1cc2ccc(C3CC3)cc2o1: ΔH -2.3 kcal/mol
  broken: H-C in CSc1cc2ccc(C3CC3)cc2o1 95.9, C-Cl in CCl 83.6
  formed: H-C in C 104.7, C-Cl in ClCSc1cc2ccc(C3CC3)cc2o1 77.1